Computed enthalpies of isomers (gas phase, 298.15 K)

C14H18N4O2S (±0.9 kcal/mol)

isomer                                           enthalpy above the lowest of these (kcal/mol)
O=S(=O)(c1ccc2nn[nH]c2c1)[C@@]12CCCCC[C@@H]1NC2  0.0
O/N=C/[C@@H]1SCCCC[C@H]1C[C@H](O)C#Cc1ccnnn1     80.9

C5H11NO (±0.17 kcal/mol)

isomer        enthalpy above the lowest of these (kcal/mol)
CC/C(=N\C)OC  0.0
CC/C(=N/C)OC  3.5

CHN3OS (±0.3 kcal/mol)

isomer    enthalpy above the lowest of these (kcal/mol)
Oc1nnsn1  0.0
Oc1nnns1  14.5
Sc1nnno1  33.2
Sc1nnon1  45.6

C7H14N2O3 (±0.2 kcal/mol)

isomer                        enthalpy above the lowest of these (kcal/mol)
CO/C(CC(C)C)=N/C[N+](=O)[O-]  0.0
CO/C(CC(C)C)=N\C[N+](=O)[O-]  4.1

C11H10O2 (±0.2 kcal/mol)

isomer                           enthalpy above the lowest of these (kcal/mol)
C#C[C@@H]1CC[C@@H](c2ccco2)C1=O  0.0
C#C[C@@H]1CC[C@H](c2ccco2)C1=O   0.3

C9H10S (±0.2 kcal/mol)

isomer              enthalpy above the lowest of these (kcal/mol)
C=C/C(C)=C/c1cccs1  0.0
C=C/C(C)=C\c1cccs1  0.5

C5H9NO3 (±0.19 kcal/mol)

isomer                    enthalpy above the lowest of these (kcal/mol)
COC(=O)[C@@H]1N[C@H]1OC   0.0
COC(=O)[C@@H]1N[C@@H]1OC  2.8

C6H12N2O2 (±0.5 kcal/mol)

isomer                        enthalpy above the lowest of these (kcal/mol)
C=C(C)NC(=O)NCOC              0.0
C=C[C@@H](CN)OC(=O)CN         7.6
CCN1CC[C@@H]([N+](=O)[O-])C1  61.0